A distorted molecule, calculated positions (pm) and forces (nN, ±0.014). Atoms in the order of the SMILES, hydrogens last

CC(=O)/C=N/Cc1ccc(Cl)cc1

Energy above the relaxed shape: 597 zJ

23
positions, forces
C 199.8 51.9 321.5 -1.604 -2.069 -14.710
C 82.4 -40.6 328.5 2.804 2.592 8.443
O 43.8 -63.1 445.6 -0.715 -0.568 -2.628
C 22.6 -107.7 222.1 3.817 3.076 -12.683
N 63.3 -80.3 89.4 1.955 0.988 13.194
C 7.6 -148.6 -11.8 -7.540 -1.662 -4.141
C -50.6 -46.5 -111.8 13.456 1.563 3.593
C -165.0 -44.9 -160.9 -19.264 -3.666 -4.528
C -225.3 43.3 -258.8 11.850 2.692 1.725
C -128.5 138.7 -307.9 -1.088 -1.339 1.326
Cl -185.2 254.9 -425.9 0.609 -0.328 0.327
C 8.6 145.6 -256.4 -12.510 -9.761 3.182
C 36.3 56.0 -155.3 3.852 1.088 -0.776
H 171.1 140.0 248.0 1.032 -2.578 2.103
H 284.3 -3.7 263.7 -2.072 1.632 1.551
H 233.8 89.9 403.4 2.427 2.863 8.362
H -54.4 -170.1 244.1 -3.532 -3.256 0.683
H 75.6 -214.7 -66.1 0.046 0.003 0.506
H -89.5 -197.3 18.6 1.711 -1.134 -0.202
H -248.6 -123.2 -126.9 3.302 2.113 -0.681
H -318.5 41.6 -297.0 -4.614 -0.545 -1.338
H 65.9 216.0 -279.6 7.619 8.943 -3.447
H 140.3 65.7 -117.0 -1.539 -0.647 0.138